Bond dissociation enthalpy by substituent, computed (isolated molecules, 298.15 K, ±0.5 kcal/mol)

{"substituent": "dimethylphosphino", "molecule": "COCC(CP(C)C)(OC)OC", "product": "COCC([O])(CP(C)C)OC + [CH3]", "bond_dissociation_enthalpy_kcal_per_mol": 79.2}
{"substituent": "methylsulfonyl", "molecule": "COCC(CS(C)(=O)=O)(OC)OC", "product": "COCC([O])(CS(C)(=O)=O)OC + [CH3]", "bond_dissociation_enthalpy_kcal_per_mol": 83.0}
{"substituent": "hydroxy", "molecule": "COCC(CO)(OC)OC", "product": "COCC([O])(CO)OC + [CH3]", "bond_dissociation_enthalpy_kcal_per_mol": 78.1}
{"substituent": "carbamoyl", "molecule": "COCC(CC(N)=O)(OC)OC", "product": "COCC([O])(CC(N)=O)OC + [CH3]", "bond_dissociation_enthalpy_kcal_per_mol": 81.1}
{"substituent": "fluoromethyl", "molecule": "COCC(CCF)(OC)OC", "product": "COCC([O])(CCF)OC + [CH3]", "bond_dissociation_enthalpy_kcal_per_mol": 81.3}
{"substituent": "H", "molecule": "COCC(C)(OC)OC", "product": "COCC(C)([O])OC + [CH3]", "bond_dissociation_enthalpy_kcal_per_mol": 80.4}
{"substituent": "methoxycarbonyl", "molecule": "COCC(CC(=O)OC)(OC)OC", "product": "COCC([O])(CC(=O)OC)OC + [CH3]", "bond_dissociation_enthalpy_kcal_per_mol": 81.3}

{"substituent": "ethyl", "molecule": "CCCCCOC", "product": "[CH2]CC + [CH2]COC", "bond_dissociation_enthalpy_kcal_per_mol": 89.7}
{"substituent": "methyl", "molecule": "CCCCOC", "product": "[CH2]C + [CH2]COC", "bond_dissociation_enthalpy_kcal_per_mol": 89.4}
{"substituent": "benzyl", "molecule": "COCCCCc1ccccc1", "product": "[CH2]COC + [CH2]Cc1ccccc1", "bond_dissociation_enthalpy_kcal_per_mol": 90.4}
{"substituent": "propargyl", "molecule": "C#CCCCCOC", "product": "C#CC[CH2] + [CH2]COC", "bond_dissociation_enthalpy_kcal_per_mol": 91.2}
{"substituent": "methoxymethyl", "molecule": "COCCCCOC", "product": "[CH2]COC + [CH2]COC", "bond_dissociation_enthalpy_kcal_per_mol": 90.9}
{"substituent": "hydroxymethyl", "molecule": "COCCCCO", "product": "[CH2]COC + [CH2]CO", "bond_dissociation_enthalpy_kcal_per_mol": 92.1}
{"substituent": "aminomethyl", "molecule": "COCCCCN", "product": "[CH2]COC + [CH2]CN", "bond_dissociation_enthalpy_kcal_per_mol": 90.0}
{"substituent": "carbamoyl", "molecule": "COCCCC(N)=O", "product": "[CH2]COC + [CH2]C(N)=O", "bond_dissociation_enthalpy_kcal_per_mol": 88.1}
{"substituent": "mercapto", "molecule": "COCCCS", "product": "[CH2]COC + [CH2]S", "bond_dissociation_enthalpy_kcal_per_mol": 84.6}
{"substituent": "methylsulfonyl", "molecule": "COCCCS(C)(=O)=O", "product": "[CH2]COC + [CH2]S(C)(=O)=O", "bond_dissociation_enthalpy_kcal_per_mol": 94.1}
{"substituent": "isopropyl", "molecule": "COCCCC(C)C", "product": "[CH2]COC + [CH2]C(C)C", "bond_dissociation_enthalpy_kcal_per_mol": 89.6}
{"substituent": "phenyl", "molecule": "COCCCc1ccccc1", "product": "[CH2]COC + [CH2]c1ccccc1", "bond_dissociation_enthalpy_kcal_per_mol": 79.0}
{"substituent": "acetoxy", "molecule": "COCCCOC(C)=O", "product": "[CH2]COC + [CH2]OC(C)=O", "bond_dissociation_enthalpy_kcal_per_mol": 90.7}
{"substituent": "hydroxy", "molecule": "COCCCO", "product": "[CH2]COC + [CH2]O", "bond_dissociation_enthalpy_kcal_per_mol": 89.0}
{"substituent": "tert-butyl", "molecule": "COCCCC(C)(C)C", "product": "[CH2]COC + [CH2]C(C)(C)C", "bond_dissociation_enthalpy_kcal_per_mol": 89.6}
{"substituent": "amino", "molecule": "COCCCN", "product": "[CH2]COC + [CH2]N", "bond_dissociation_enthalpy_kcal_per_mol": 83.0}
{"substituent": "acetyl", "molecule": "COCCCC(C)=O", "product": "[CH2]COC + [CH2]C(C)=O", "bond_dissociation_enthalpy_kcal_per_mol": 85.6}
{"substituent": "cyano", "molecule": "COCCCC#N", "product": "[CH2]COC + [CH2]C#N", "bond_dissociation_enthalpy_kcal_per_mol": 85.1}
{"substituent": "vinyl", "molecule": "C=CCCCOC", "product": "[CH2]C=C + [CH2]COC", "bond_dissociation_enthalpy_kcal_per_mol": 75.8}
{"substituent": "2-oxopropyl", "molecule": "COCCCCC(C)=O", "product": "[CH2]COC + [CH2]CC(C)=O", "bond_dissociation_enthalpy_kcal_per_mol": 90.3}

{"substituent": "acetamido", "molecule": "CC(=O)NCc1cccc(C(C)=O)c1", "product": "CC(=O)NCc1[c]ccc(C(C)=O)c1 + [H]", "bond_dissociation_enthalpy_kcal_per_mol": 112.5}
{"substituent": "tert-butyl", "molecule": "CC(=O)c1cccc(CC(C)(C)C)c1", "product": "CC(=O)c1cc[c]c(CC(C)(C)C)c1 + [H]", "bond_dissociation_enthalpy_kcal_per_mol": 112.5}
{"substituent": "chloromethyl", "molecule": "CC(=O)c1cccc(CCCl)c1", "product": "CC(=O)c1cc[c]c(CCCl)c1 + [H]", "bond_dissociation_enthalpy_kcal_per_mol": 112.7}
{"substituent": "4-cyanophenyl", "molecule": "CC(=O)c1cccc(Cc2ccc(C#N)cc2)c1", "product": "CC(=O)c1cc[c]c(Cc2ccc(C#N)cc2)c1 + [H]", "bond_dissociation_enthalpy_kcal_per_mol": 113.0}
{"substituent": "cyanomethyl", "molecule": "CC(=O)c1cccc(CCC#N)c1", "product": "CC(=O)c1cc[c]c(CCC#N)c1 + [H]", "bond_dissociation_enthalpy_kcal_per_mol": 112.6}
{"substituent": "H", "molecule": "CC(=O)c1cccc(C)c1", "product": "CC(=O)c1cc[c]c(C)c1 + [H]", "bond_dissociation_enthalpy_kcal_per_mol": 112.7}
{"substituent": "methylsulfonyl", "molecule": "CC(=O)c1cccc(CS(C)(=O)=O)c1", "product": "CC(=O)c1cc[c]c(CS(C)(=O)=O)c1 + [H]", "bond_dissociation_enthalpy_kcal_per_mol": 113.0}
{"substituent": "carboxymethyl", "molecule": "CC(=O)c1cccc(CCC(=O)O)c1", "product": "CC(=O)c1cc[c]c(CCC(=O)O)c1 + [H]", "bond_dissociation_enthalpy_kcal_per_mol": 112.4}
{"substituent": "allyl", "molecule": "C=CCCc1cccc(C(C)=O)c1", "product": "C=CCCc1[c]ccc(C(C)=O)c1 + [H]", "bond_dissociation_enthalpy_kcal_per_mol": 112.6}
{"substituent": "methylthio", "molecule": "CSCc1cccc(C(C)=O)c1", "product": "CSCc1[c]ccc(C(C)=O)c1 + [H]", "bond_dissociation_enthalpy_kcal_per_mol": 113.0}